Computed bond dissociation enthalpy by substituent (isolated molecules, 298.15 K, ±2 kJ/mol)

substituent: molecule | product | bond dissociation enthalpy (kJ/mol)
cyclopropyl: Nc1cccc(NC(=O)CC2CC2)c1 | Nc1cccc(N[C]=O)c1 + [CH2]C1CC1 | 356.3
methylthio: CSCC(=O)Nc1cccc(N)c1 | [CH2]SC + Nc1cccc(N[C]=O)c1 | 340.7
methoxycarbonyl: COC(=O)CC(=O)Nc1cccc(N)c1 | [CH2]C(=O)OC + Nc1cccc(N[C]=O)c1 | 353.3
trifluoromethyl: Nc1cccc(NC(=O)CC(F)(F)F)c1 | Nc1cccc(N[C]=O)c1 + [CH2]C(F)(F)F | 365.6
cyano: N#CCC(=O)Nc1cccc(N)c1 | [CH2]C#N + Nc1cccc(N[C]=O)c1 | 333.1
nitro: Nc1cccc(NC(=O)C[N+](=O)[O-])c1 | Nc1cccc(N[C]=O)c1 + [CH2][N+](=O)[O-] | 355.5
fluoro: Nc1cccc(NC(=O)CF)c1 | Nc1cccc(N[C]=O)c1 + [CH2]F | 371.5
formyl: Nc1cccc(NC(=O)CC=O)c1 | Nc1cccc(N[C]=O)c1 + [CH2]C=O | 337.6
methylsulfonyl: CS(=O)(=O)CC(=O)Nc1cccc(N)c1 | [CH2]S(C)(=O)=O + Nc1cccc(N[C]=O)c1 | 381.3
bromo: Nc1cccc(NC(=O)CBr)c1 | Nc1cccc(N[C]=O)c1 + [CH2]Br | 360.4
benzyl: Nc1cccc(NC(=O)CCc2ccccc2)c1 | Nc1cccc(N[C]=O)c1 + [CH2]Cc1ccccc1 | 373.8
carbamoyl: NC(=O)CC(=O)Nc1cccc(N)c1 | [CH2]C(N)=O + Nc1cccc(N[C]=O)c1 | 361.3
H: CC(=O)Nc1cccc(N)c1 | [CH3] + Nc1cccc(N[C]=O)c1 | 366.8
acetyl: CC(=O)CC(=O)Nc1cccc(N)c1 | [CH2]C(C)=O + Nc1cccc(N[C]=O)c1 | 346.4
hydroxy: Nc1cccc(NC(=O)CO)c1 | Nc1cccc(N[C]=O)c1 + [CH2]O | 357.4
ethyl: CCCC(=O)Nc1cccc(N)c1 | [CH2]CC + Nc1cccc(N[C]=O)c1 | 366.1
dimethylamino: CN(C)CC(=O)Nc1cccc(N)c1 | [CH2]N(C)C + Nc1cccc(N[C]=O)c1 | 342.5
methoxy: COCC(=O)Nc1cccc(N)c1 | [CH2]OC + Nc1cccc(N[C]=O)c1 | 356.8
ethynyl: C#CCC(=O)Nc1cccc(N)c1 | C#C[CH2] + Nc1cccc(N[C]=O)c1 | 321.9
isopropyl: CC(C)CC(=O)Nc1cccc(N)c1 | [CH2]C(C)C + Nc1cccc(N[C]=O)c1 | 367.9

cyano: N#CCCCCCC(=O)O | [CH2]C#N + [CH2]CCCC(=O)O | 350.6
nitro: O=C(O)CCCCC[N+](=O)[O-] | [CH2]CCCC(=O)O + [CH2][N+](=O)[O-] | 381.7
vinyl: C=CCCCCCC(=O)O | [CH2]C=C + [CH2]CCCC(=O)O | 311.9
carbamoyl: NC(=O)CCCCCC(=O)O | [CH2]C(N)=O + [CH2]CCCC(=O)O | 362.0
bromo: O=C(O)CCCCCBr | [CH2]CCCC(=O)O + [CH2]Br | 376.8
acetoxy: CC(=O)OCCCCCC(=O)O | [CH2]OC(C)=O + [CH2]CCCC(=O)O | 375.9
tert-butyl: CC(C)(C)CCCCCC(=O)O | [CH2]C(C)(C)C + [CH2]CCCC(=O)O | 371.4
ethyl: CCCCCCCC(=O)O | [CH2]CC + [CH2]CCCC(=O)O | 369.1
methoxy: COCCCCCC(=O)O | [CH2]OC + [CH2]CCCC(=O)O | 360.8
methyl: CCCCCCC(=O)O | [CH2]C + [CH2]CCCC(=O)O | 367.7
amino: NCCCCCC(=O)O | [CH2]N + [CH2]CCCC(=O)O | 342.3
aminomethyl: NCCCCCCC(=O)O | [CH2]CN + [CH2]CCCC(=O)O | 370.0
ethynyl: C#CCCCCCC(=O)O | C#C[CH2] + [CH2]CCCC(=O)O | 328.4
chloro: O=C(O)CCCCCCl | [CH2]CCCC(=O)O + [CH2]Cl | 370.6
cyclopropyl: O=C(O)CCCCCC1CC1 | [CH2]CCCC(=O)O + [CH2]C1CC1 | 360.1
phenyl: O=C(O)CCCCCc1ccccc1 | [CH2]CCCC(=O)O + [CH2]c1ccccc1 | 324.7
methylthio: CSCCCCCC(=O)O | [CH2]SC + [CH2]CCCC(=O)O | 341.0
acetamido: CC(=O)NCCCCCC(=O)O | [CH2]NC(C)=O + [CH2]CCCC(=O)O | 358.9
hydroxymethyl: O=C(O)CCCCCCO | [CH2]CCCC(=O)O + [CH2]CO | 372.7
hydroxy: O=C(O)CCCCCO | [CH2]CCCC(=O)O + [CH2]O | 361.5

acetyl: CC(=O)NCOC(=O)C(N)C(C)=O | CC(=O)NCOC(=O)C([NH])C(C)=O + [H] | 430.5
acetamido: CC(=O)NCOC(=O)C(N)NC(C)=O | CC(=O)NCOC(=O)C([NH])NC(C)=O + [H] | 427.8
nitro: CC(=O)NCOC(=O)C(N)[N+](=O)[O-] | CC(=O)NCOC(=O)C([NH])[N+](=O)[O-] + [H] | 441.5
carbamoyl: CC(=O)NCOC(=O)C(N)C(N)=O | CC(=O)NCOC(=O)C([NH])C(N)=O + [H] | 429.7
phenyl: CC(=O)NCOC(=O)C(N)c1ccccc1 | CC(=O)NCOC(=O)C([NH])c1ccccc1 + [H] | 425.2
vinyl: C=CC(N)C(=O)OCNC(C)=O | C=CC([NH])C(=O)OCNC(C)=O + [H] | 427.4
tert-butyl: CC(=O)NCOC(=O)C(N)C(C)(C)C | CC(=O)NCOC(=O)C([NH])C(C)(C)C + [H] | 423.0
aminomethyl: CC(=O)NCOC(=O)C(N)CN | CC(=O)NCOC(=O)C([NH])CN + [H] | 415.2
mercapto: CC(=O)NCOC(=O)C(N)S | CC(=O)NCOC(=O)C([NH])S + [H] | 423.8
trifluoromethyl: CC(=O)NCOC(=O)C(N)C(F)(F)F | CC(=O)NCOC(=O)C([NH])C(F)(F)F + [H] | 438.9
methylthio: CSC(N)C(=O)OCNC(C)=O | CSC([NH])C(=O)OCNC(C)=O + [H] | 417.6
cyano: CC(=O)NCOC(=O)C(N)C#N | CC(=O)NCOC(=O)C([NH])C#N + [H] | 436.8
formyl: CC(=O)NCOC(=O)C(N)C=O | CC(=O)NCOC(=O)C([NH])C=O + [H] | 437.8
methoxy: COC(N)C(=O)OCNC(C)=O | COC([NH])C(=O)OCNC(C)=O + [H] | 443.8
ethynyl: C#CC(N)C(=O)OCNC(C)=O | C#CC([NH])C(=O)OCNC(C)=O + [H] | 431.2
methoxycarbonyl: COC(=O)C(N)C(=O)OCNC(C)=O | COC(=O)C([NH])C(=O)OCNC(C)=O + [H] | 435.5
H: CC(=O)NCOC(=O)CN | CC(=O)NCOC(=O)C[NH] + [H] | 417.6
bromo: CC(=O)NCOC(=O)C(N)Br | CC(=O)NCOC(=O)C([NH])Br + [H] | 438.5
acetoxy: CC(=O)NCOC(=O)C(N)OC(C)=O | CC(=O)NCOC(=O)C([NH])OC(C)=O + [H] | 436.6
fluoro: CC(=O)NCOC(=O)C(N)F | CC(=O)NCOC(=O)C([NH])F + [H] | 445.6